Conformers (calculated, gas phase, atoms numbered as in the SMILES, hydrogens last, machine-learned potential, ±0.1 kcal/mol)

NC[C@H](Br)CBr

conformer: shape | relative energy (kcal/mol)
- 1: H7-N1-C2-C3 166°; N1-C2-C3-Br4 64°; C2-C3-C5-Br6 -69° | 0.00
- 2: H7-N1-C2-C3 -55°; N1-C2-C3-Br4 66°; C2-C3-C5-Br6 -62° | 0.49
- 3: H7-N1-C2-C3 70°; N1-C2-C3-Br4 -65°; C2-C3-C5-Br6 -68° | 0.69
- 4: H7-N1-C2-C3 -63°; N1-C2-C3-Br4 -63°; C2-C3-C5-Br6 -69° | 0.79
- 5: H7-N1-C2-C3 154°; N1-C2-C3-Br4 178°; C2-C3-C5-Br6 53° | 1.80

13
NC[C@H](Br)CBr conformer 1, 0.00 kcal/mol
N -1.513 0.668 0.166
C -0.154 0.793 0.670
C 0.829 0.084 -0.243
Br 0.839 0.979 -1.994
C 0.506 -1.366 -0.509
Br 0.753 -2.399 1.127
H -2.180 0.931 0.877
H -1.653 1.284 -0.624
H 0.185 1.824 0.805
H -0.101 0.295 1.639
H 1.845 0.198 0.124
H -0.531 -1.489 -0.798
H 1.177 -1.802 -1.239

13
NC[C@H](Br)CBr conformer 2, 0.49 kcal/mol
N 1.539 0.315 -0.892
C 0.994 -0.587 0.100
C -0.527 -0.647 0.217
Br -1.275 -1.410 -1.431
C -1.222 0.680 0.391
Br -0.648 1.538 2.046
H 1.152 0.128 -1.807
H 1.351 1.280 -0.659
H 1.354 -1.594 -0.101
H 1.380 -0.295 1.078
H -0.820 -1.342 1.000
H -0.981 1.369 -0.412
H -2.297 0.564 0.470

13
NC[C@H](Br)CBr conformer 3, 0.69 kcal/mol
N 0.338 -1.667 1.158
C 0.645 -0.460 0.410
C -0.620 0.160 -0.142
Br -1.411 -1.066 -1.460
C -0.409 1.461 -0.875
Br 0.152 2.857 0.366
H 0.043 -2.404 0.531
H 1.158 -1.997 1.646
H 1.081 0.265 1.099
H 1.352 -0.601 -0.417
H -1.373 0.251 0.636
H 0.372 1.381 -1.625
H -1.326 1.820 -1.327

13
NC[C@H](Br)CBr conformer 4, 0.79 kcal/mol
N 0.688 1.812 -0.913
C -0.052 0.575 -0.774
C 0.186 -0.217 0.505
Br 2.062 -0.793 0.562
C -0.642 -1.473 0.618
Br -2.521 -1.015 0.874
H 0.426 2.470 -0.191
H 1.681 1.642 -0.820
H -1.118 0.804 -0.820
H 0.176 -0.071 -1.624
H 0.065 0.408 1.388
H -0.588 -2.074 -0.285
H -0.364 -2.067 1.481

CC(=O)CCC(O)(O)c1ccc(C#N)cc1

- 1: C1-C2-C4-C5 -165°; C2-C4-C5-C6 -71°; C4-C5-C6-O7 81°; C5-C6-O7-H24 -37°; C5-C6-O8-H25 172°; hydrogen bond O7-H···O3 1.77 Å | 0.00
- 2: C1-C2-C4-C5 -168°; C2-C4-C5-C6 -85°; C4-C5-C6-O7 173°; C5-C6-O7-H24 -173°; C5-C6-O8-H25 30°; hydrogen bond O8-H···O3 1.94 Å | 0.62
- 3: C1-C2-C4-C5 176°; C2-C4-C5-C6 83°; C4-C5-C6-O7 -53°; C5-C6-O7-H24 -31°; C5-C6-O8-H25 174°; hydrogen bond O7-H···O3 1.98 Å | 0.65